**Vibrations (computed, gas phase, harmonic)**

O=C(N[C@]1([N+](=O)[O-])C[C@H]([N+](=O)[O-])[C@H]1Cl)[C@H]1C[C@H]1O, C8H10ClN3O6

Frequencies (harmonic, cm-1): 26, 33, 44, 63, 70, 82, 102, 124, 134, 186, 216, 239, 260, 277, 317, 364, 392, 402, 439, 467, 468, 512, 530, 548, 596, 622, 696, 714, 730, 761, 778, 796, 819, 842, 855, 897, 922, 948, 964, 1013, 1039, 1045, 1065, 1082, 1108, 1118, 1131, 1148, 1165, 1196, 1223, 1244, 1248, 1253, 1291, 1350, 1364, 1365, 1388, 1404, 1424, 1456, 1459, 1500, 1531, 1617, 1630, 1728, 3115, 3125, 3147, 3184, 3191, 3204, 3207, 3249, 3612, 3701
Zero-point energy: 530 kJ/mol
Entropy at 298.15 K (vibrations below 60 cm^-1 counted as 60): 559.8 J/(mol K)
Rotational constants (GHz): 0.616, 0.235, 0.200

O=C(N[C@]1([N+](=O)[O-])C[C@H]([N+](=O)[O-])[C@@H]1Cl)[C@@H]1C[C@H]1O, C8H10ClN3O6

Frequencies (harmonic, cm-1): 22, 34, 46, 48, 68, 83, 119, 130, 138, 170, 188, 194, 246, 272, 312, 334, 369, 388, 412, 435, 445, 448, 477, 543, 564, 630, 664, 712, 714, 755, 817, 823, 843, 860, 894, 909, 920, 926, 959, 988, 1034, 1051, 1070, 1077, 1091, 1111, 1130, 1157, 1182, 1208, 1223, 1243, 1265, 1281, 1287, 1296, 1347, 1359, 1380, 1388, 1396, 1434, 1452, 1494, 1536, 1618, 1624, 1752, 3130, 3138, 3155, 3161, 3171, 3195, 3207, 3260, 3617, 3837
Zero-point energy: 528 kJ/mol
Entropy at 298.15 K (vibrations below 60 cm^-1 counted as 60): 565.6 J/(mol K)
Rotational constants (GHz): 0.548, 0.266, 0.227

O=C(N[C@]1([N+](=O)[O-])C[C@H]([N+](=O)[O-])[C@@H]1Cl)[C@@H]1C[C@@H]1O, C8H10ClN3O6

Frequencies (harmonic, cm-1): 31, 46, 55, 62, 85, 107, 126, 129, 148, 173, 199, 214, 274, 292, 304, 359, 381, 409, 438, 458, 491, 497, 527, 554, 612, 641, 682, 695, 736, 782, 788, 794, 817, 843, 863, 876, 912, 941, 979, 1021, 1028, 1039, 1051, 1066, 1082, 1127, 1135, 1159, 1178, 1218, 1236, 1249, 1261, 1279, 1292, 1322, 1348, 1369, 1387, 1389, 1407, 1431, 1478, 1500, 1546, 1617, 1619, 1757, 3100, 3156, 3160, 3166, 3173, 3192, 3209, 3253, 3547, 3791
Zero-point energy: 530 kJ/mol
Entropy at 298.15 K (vibrations below 60 cm^-1 counted as 60): 553.3 J/(mol K)
Rotational constants (GHz): 0.693, 0.262, 0.237